Fish cut from silver, Ag46, computed:

Root-mean-square spreads of the atoms along three axes (Å): as cut 5.9 × 2.3 × 1.4, relaxed 3.4 × 2.5 × 1.8

Energy released: 12.4 eV, error not measured

As cut (Å):
Ag -12.20 -0.00 4.05
Ag -10.13 -0.03 -2.03
Ag -10.17 0.02 2.02
Ag -10.15 0.02 6.08
Ag -10.11 2.01 4.08
Ag -8.11 -2.05 2.03
Ag -8.12 -0.01 0.02
Ag -8.12 -0.02 4.04
Ag -8.13 2.00 2.03
Ag -6.12 -2.02 -0.00
Ag -6.12 0.01 -2.04
Ag -6.11 -0.00 2.04
Ag -6.09 2.03 -0.01
Ag -4.06 -2.04 2.06
Ag -4.06 -0.00 0.01
Ag -4.07 2.02 2.01
Ag -2.04 -2.04 0.01
Ag -2.00 0.00 -2.06
Ag -1.99 0.01 2.06
Ag -2.05 0.00 6.13
Ag -2.03 2.03 0.01
Ag 0.00 -2.02 2.02
Ag 0.01 -0.02 0.02
Ag -0.03 -0.00 4.04
Ag 0.01 0.01 8.10
Ag -0.05 2.03 2.04
Ag 2.01 -2.03 -0.00
Ag 2.03 -2.04 4.08
Ag 2.03 0.02 -2.06
Ag 2.05 0.03 2.02
Ag 2.02 2.02 0.02
Ag 2.04 1.99 4.03
Ag 4.08 -2.02 -2.04
Ag 4.09 -2.02 2.03
Ag 4.06 0.01 -0.01
Ag 4.08 -0.01 4.04
Ag 4.01 2.06 -2.05
Ag 4.04 2.03 2.03
Ag 6.06 -2.04 -0.04
Ag 6.07 0.01 -2.05
Ag 6.08 -0.00 2.00
Ag 6.07 2.04 0.02
Ag 8.10 -2.01 2.03
Ag 8.10 0.01 -0.05
Ag 8.10 2.06 2.01
Ag 10.16 -0.01 1.99

Relaxed (Å):
Ag (-5.69, 1.20, 4.61); Ag (-5.92, 1.93, 0.12); Ag (-7.32, 0.66, 2.25); Ag (-3.62, 1.35, 6.43); Ag (-3.02, 2.19, 3.90); Ag (-6.04, -1.93, 2.54); Ag (-6.03, -0.82, -0.05); Ag (-3.73, -0.82, 4.71); Ag (-5.27, 3.03, 2.52); Ag (-4.75, -3.31, 0.34); Ag (-4.35, -1.94, -2.11); Ag (-4.71, 0.36, 2.21); Ag (-4.10, 0.81, -1.62); Ag (-3.36, -2.61, 2.63); Ag (-3.24, -1.04, 0.25); Ag (-3.13, 2.02, 0.75); Ag (-2.07, -3.17, -0.97); Ag (-1.77, -0.69, -2.26); Ag (-2.12, -0.11, 2.57); Ag (-1.09, -2.12, 4.21); Ag (-1.67, 2.17, -1.66); Ag (-0.85, -2.38, 1.39); Ag (-0.80, 0.33, 0.18); Ag (-1.24, 0.48, 5.25); Ag (0.38, -1.35, 6.46); Ag (-0.83, 2.35, 2.19); Ag (0.51, -1.92, -1.02); Ag (1.73, -2.15, 4.21); Ag (0.67, 0.72, -2.22); Ag (0.56, -0.24, 2.63); Ag (0.63, 2.75, -0.05); Ag (-0.08, 2.86, 4.69); Ag (2.14, -1.37, -3.22); Ag (1.89, -2.43, 1.44); Ag (1.98, 0.25, 0.34); Ag (1.61, 0.67, 4.98); Ag (2.13, 3.06, -2.30); Ag (1.90, 2.26, 2.55); Ag (3.39, -1.88, -0.83); Ag (3.51, 0.68, -1.95); Ag (3.34, -0.24, 2.94); Ag (3.41, 2.64, 0.14); Ag (4.63, -2.30, 1.65); Ag (4.81, 0.21, 0.49); Ag (4.69, 2.12, 2.53); Ag (6.08, -0.27, 2.89)